# Geometry (calculated, isolated molecules, Å, at the energy minimum)

35
C13H19FO2
H 0.8488 1.4772 -1.9297
H 1.5607 3.1682 -0.2355
C -1.7663 0.6847 -1.5380
C 0.1160 -2.8777 0.3642
C 0.5514 0.6617 1.9025
H -1.8024 -0.1283 -2.2687
C -0.2921 -2.4519 -1.0428
H -1.3631 -2.2350 -1.0566
C 0.2913 -0.0518 -0.4987
H -0.5072 0.9118 1.9985
H -1.1136 -1.4803 1.4482
C 1.3148 1.9080 1.4736
C 0.9395 2.3232 0.0617
C 0.7100 -0.4880 0.9124
H 0.8980 0.3432 2.8909
H -0.1002 2.6556 0.0666
C 1.1115 1.1671 -0.9161
F -5.4483 1.7109 -0.5836
H 0.2105 -0.9057 -2.4857
C -4.2515 1.3792 -0.8943
H 2.1606 0.8684 -0.9453
H 1.1654 -3.1888 0.3514
C -3.1322 1.0690 -1.1837
H 0.2939 -2.0328 2.3462
H -0.1185 -3.2631 -1.7512
C -0.0547 -1.7315 1.3556
H 1.5526 -1.4398 -1.5018
O -1.1023 0.2856 -0.3597
H -0.4673 -3.7431 0.6817
H -1.2666 1.5350 -2.0105
H 1.7739 -0.7395 0.8455
H 1.0893 2.7288 2.1618
O 2.7257 1.6758 1.4647
C 0.4834 -1.2123 -1.4732
H 2.9889 1.4161 2.3497

Structure: O[C@H]1CC[C@@]2(OCC#CF)CCCC[C@@H]2C1

17
C3H8BrNO3S
H -1.5895 -0.7944 -0.0767
C -0.6452 -0.8847 -0.6164
H -2.2069 0.9938 -1.5248
O -0.8062 -0.3472 2.2202
H -1.4055 0.1648 -2.8797
H -0.7491 -1.6251 -1.4139
S 0.5087 -0.6544 1.7612
C 1.2783 0.9288 1.4850
H 0.6442 1.5005 0.8174
N 0.3488 -1.3585 0.2989
H -0.9029 1.8049 -2.4207
H 1.2342 -1.6393 -0.0982
O 1.4079 -1.4598 2.5107
C -1.2545 0.8510 -2.0420
Br 3.0142 0.7599 0.6784
H 1.3888 1.3975 2.4580
O -0.2653 0.3622 -1.1575

Structure: COCNS(=O)(=O)CBr

17
C6H6N2O3
N -1.6047 1.6419 -0.5800
O -0.7074 -1.4448 2.5069
N -0.8727 -1.8563 0.2518
H 0.3030 -1.9865 -1.4303
C 2.2351 1.3917 -0.7829
H 2.9743 1.7153 -1.5060
C -2.2443 -0.0909 1.2724
O 0.8235 -0.3969 -0.2043
C -1.1611 -1.1591 1.4327
O 1.8850 -0.5296 -2.2042
C 0.0614 -1.4826 -0.5053
H 1.4131 2.1050 -0.7336
H -2.3704 0.4081 2.2292
H -3.1774 -0.5857 1.0015
C 1.6810 0.0718 -1.1944
C -1.9102 0.8828 0.2364
H 2.6716 1.3158 0.2101

Structure: CC(=O)O/C=N\C(=O)CC#N

25
C10H12O3
H 1.7546 -4.1547 0.1507
C 0.4954 -1.9751 -0.7320
O 0.8677 -3.0975 -1.3986
O -1.0749 4.1807 -0.7724
H 1.2297 2.8393 1.2440
H -2.5070 1.3110 0.5569
H 0.8098 4.6622 -0.2205
C 0.0436 3.9172 -0.0594
C -0.6714 1.7567 1.0748
H 0.2992 -2.8001 1.2514
C 0.0364 0.3817 -0.9250
H -0.7027 1.6118 2.1596
C -0.2404 0.4544 0.4459
H -1.7303 3.5155 -0.5151
C -0.1437 -0.7023 1.2037
O -1.9932 2.1180 0.6306
H -0.0221 1.2793 -1.5269
H 0.6134 -0.8822 -2.5660
C 0.2627 2.8866 0.7642
C 0.2260 -1.9213 0.6301
C 1.0080 -4.2798 -0.6351
H 0.0576 -4.5767 -0.1885
H 1.3378 -5.0458 -1.3283
H -0.3509 -0.6631 2.2659
C 0.3947 -0.8157 -1.5100

Structure: COc1ccc([C@H](O)/C=C\O)cc1

30
C8H12N6O4
C -0.0065 1.7163 1.9807
C -1.2207 2.3600 2.2650
O -1.4216 -0.8122 -1.1697
O -0.8857 2.3514 -2.5252
C -1.0122 -1.8093 -2.1185
N -1.3829 1.2434 -2.4061
H 1.5536 -3.1857 -0.2348
C -0.9038 1.1368 0.0091
H -0.4386 -1.3402 -2.9166
H 2.6408 -1.1551 -1.1054
H -1.3763 2.8803 3.1977
H -0.8303 -3.4089 -0.7067
H 2.0360 1.1894 2.5992
H 2.2792 -2.1697 -2.3176
C 1.0272 -2.3487 -0.7040
C -0.7755 0.3843 -1.2875
N -2.2274 2.3577 1.4073
C -0.1994 -2.8854 -1.4263
N 1.8705 -1.5691 -1.6127
H 0.2738 0.2849 -1.5715
C 1.1263 1.6957 2.9055
H 0.0995 -3.6178 -2.1819
H 1.9641 2.6089 5.5928
H -1.9235 -2.2190 -2.5476
N -2.0657 1.7289 0.2408
O 2.1740 2.1496 4.7756
O -2.2480 0.7587 -3.1037
N 0.1555 1.0861 0.8253
H 0.7074 -1.6817 0.0970
N 1.0099 2.2706 4.0401

Structure: NCCCO[C@H](c1nncc(/C=N/O)n1)[N+](=O)[O-]

30
C8H12N6O4
H 0.1411 3.0101 -1.3235
C -0.5478 2.1715 -1.4491
N 0.3269 -0.8231 1.6251
N -1.5546 0.1809 -4.5149
O -2.4975 0.7600 0.4378
N 1.2920 -4.0197 2.9300
H 0.4392 1.2753 -3.1069
C 1.1873 -1.6053 2.2718
N 2.6760 0.2337 2.5907
C 2.3850 -1.0504 2.7568
C -0.5522 1.6694 -2.8707
C 0.6929 0.4493 1.5004
N -1.6532 1.1133 1.2335
H -0.7323 2.5109 -3.5409
H -1.4684 -0.2129 -2.4008
C -0.2201 1.3621 0.7282
O -1.8155 1.3187 2.4249
H -2.5931 1.0284 -2.9278
N 1.8090 1.0120 1.9483
H 2.7962 -4.5994 3.8359
H -0.2335 -3.1989 1.9583
H -1.5506 2.4820 -1.1472
C 0.7354 -2.9991 2.3948
C -1.6059 0.6032 -3.1152
H -2.2931 -0.4824 -4.7065
O 2.5343 -3.7455 3.4831
H -0.0194 2.4009 0.9959
H -0.6845 -0.3044 -4.6942
H 3.1156 -1.6373 3.2843
O -0.1096 1.0968 -0.6019

Structure: NCCCO[C@H](c1nncc(/C=N\O)n1)[N+](=O)[O-]